Geometry, calculated (isolated molecules, Å, at the energy minimum)

14
C3H6N4O
N -0.185 0.111 0.103
C -0.904 1.212 -0.498
C -0.379 -0.459 1.322
H 0.885 -0.363 -2.379
H -1.366 1.796 0.291
H 2.336 -0.768 -1.712
H -1.339 -0.555 2.908
N 1.497 -0.219 -1.588
O -1.392 -0.042 2.095
N 0.489 -1.379 1.590
H -1.678 0.856 -1.175
H -0.198 1.831 -1.045
N 1.328 -1.456 0.468
C 0.906 -0.566 -0.379

Structure: Cn1c(N)nnc1O